Computed forces (eV/Å, ±0.009) and positions (Å), a distorted molecule. Atoms in the order of the SMILES, hydrogens last

**NCC[SiH2]c1ccc(Cl)cc1**

Energy above the relaxed shape: 4.858 eV

{"atoms": ["N", "C", "C", "Si", "C", "C", "C", "C", "Cl", "C", "C", "H", "H", "H", "H", "H", "H", "H", "H", "H", "H", "H", "H"],
 "forces": [[3.924, 4.81, 4.842], [-0.255, 5.297, -5.914], [-0.759, 7.029, 7.374], [-0.99, 2.041, -3.789], [-2.229, 4.38, 2.961], [-1.028, -6.838, -3.664], [-4.12, 3.677, -0.551], [3.085, -0.125, 1.958], [-0.237, -0.473, -0.419], [7.116, 5.108, 4.236], [1.564, -9.76, -3.72], [-0.825, -1.065, -2.562], [0.129, -4.919, -1.743], [-3.451, -3.565, 3.906], [0.119, -0.887, -0.794], [-1.892, -6.674, -2.186], [1.942, -1.132, -0.963], [0.642, -0.545, -0.259], [0.959, -0.722, 1.069], [1.067, 0.643, 0.6], [0.71, 0.268, 0.209], [-3.188, 0.218, -1.065], [-2.282, 3.233, 0.474]],
 "positions": [[0.552, -2.531, 0.906], [-0.674, -2.022, 1.27], [-1.494, -1.905, -0.198], [-0.606, -0.952, -1.374], [0.167, 0.636, -0.931], [-0.584, 1.98, -0.775], [0.008, 3.06, -0.297], [1.181, 3.056, 0.29], [1.89, 4.468, 1.033], [1.769, 1.811, 0.398], [1.261, 0.754, -0.094], [1.166, -2.426, 1.799], [0.536, -3.363, 0.514], [-1.255, -2.467, 1.895], [-0.574, -0.98, 1.705], [-1.761, -2.769, -0.477], [-2.497, -1.33, 0.117], [0.323, -1.712, -2.16], [-1.679, -0.416, -2.461], [-1.603, 1.944, -1.244], [-0.666, 3.92, -0.336], [2.9, 1.755, 0.883], [2.022, -0.326, -0.11]]}

Bond to hydrogen, length, relaxed length, force on H away from its neighbour:
N1–H12 1.089 1.011 -2.669
N1–H13 0.920 1.012 5.190
C2–H14 0.962 1.095 6.268
C2–H15 1.134 1.090 -1.110
C3–H16 0.946 1.095 7.271
C3–H17 1.198 1.092 -2.422
Si4–H18 1.435 1.475 0.846
Si4–H19 1.619 1.482 -1.593
C6–H20 1.122 1.084 -1.240
C7–H21 1.093 1.081 -0.234
C10–H22 1.232 1.080 -3.356
C11–H23 1.321 1.082 -3.963